# Bond dissociation enthalpy by substituent, computed (isolated molecules, 298.15 K, machine-learned potential, ±0.02 eV)

substituent: molecule | product | bond dissociation enthalpy (eV)
methylsulfinyl: Cc1ccc(CCS(C)=O)cc1 | Cc1ccc([CH]CS(C)=O)cc1 + [H] | 3.762
H: CCc1ccc(C)cc1 | C[CH]c1ccc(C)cc1 + [H] | 3.783
formyl: Cc1ccc(CCC=O)cc1 | Cc1ccc([CH]CC=O)cc1 + [H] | 3.820
chloro: Cc1ccc(CCCl)cc1 | Cc1ccc([CH]CCl)cc1 + [H] | 3.820
chloromethyl: Cc1ccc(CCCCl)cc1 | Cc1ccc([CH]CCCl)cc1 + [H] | 3.844
ethynyl: C#CCCc1ccc(C)cc1 | C#CC[CH]c1ccc(C)cc1 + [H] | 3.850
propargyl: C#CCCCc1ccc(C)cc1 | C#CCC[CH]c1ccc(C)cc1 + [H] | 3.855
amino: Cc1ccc(CCN)cc1 | Cc1ccc([CH]CN)cc1 + [H] | 3.863
2-furyl: Cc1ccc(CCc2ccco2)cc1 | Cc1ccc([CH]Cc2ccco2)cc1 + [H] | 3.871
fluoro: Cc1ccc(CCF)cc1 | Cc1ccc([CH]CF)cc1 + [H] | 3.879
hydroxy: Cc1ccc(CCO)cc1 | Cc1ccc([CH]CO)cc1 + [H] | 3.892

4-aminophenyl: NCPc1ccc(N)cc1 | [CH2]N + Nc1ccc([PH])cc1 | 2.571
isopropenyl: C=C(C)PCN | C=C(C)[PH] + [CH2]N | 2.583
mercapto: NCPS | [CH2]N + [PH]S | 2.589
H: NCP | [CH2]N + [PH2] | 2.706
methyl: CPCN | C[PH] + [CH2]N | 2.756
hydroxy: NCPO | [CH2]N + O[PH] | 2.829

methyl: CCC(=N)OCC#N | CCC(=N)O[CH]C#N + [H] | 3.903
H: CC(=N)OCC#N | CC(=N)O[CH]C#N + [H] | 3.908
vinyl: C=CCC(=N)OCC#N | C=CCC(=N)O[CH]C#N + [H] | 3.910
oxiranyl: N#CCOC(=N)CC1CO1 | N#C[CH]OC(=N)CC1CO1 + [H] | 3.912
carboxy: N#CCOC(=N)CC(=O)O | N#C[CH]OC(=N)CC(=O)O + [H] | 3.914
bromo: N#CCOC(=N)CBr | N#C[CH]OC(=N)CBr + [H] | 3.929